Conformers of C=C[C@H](OC(=O)CO)c1ccc([N+](=O)[O-])cc1, calculated (gas phase, atoms numbered as in the SMILES, hydrogens last, ±0.4 kJ/mol)

conformer: shape, energy above the lowest (kJ/mol)
1: C1-C2-C3-O4 0°; C2-C3-O4-C5 158°; C3-O4-C5-O6 -3°; O4-C5-C7-O8 178°; C5-C7-O8-H24 3°; hydrogen bond O8-H···O6 2.10 Å, 0.0
2: C1-C2-C3-O4 -123°; C2-C3-O4-C5 161°; C3-O4-C5-O6 -2°; O4-C5-C7-O8 178°; C5-C7-O8-H24 3°; hydrogen bond O8-H···O6 2.09 Å, 1.6
3: C1-C2-C3-O4 -115°; C2-C3-O4-C5 86°; C3-O4-C5-O6 4°; O4-C5-C7-O8 -178°; C5-C7-O8-H24 -2°; hydrogen bond O8-H···O6 2.09 Å, 1.7
4: C1-C2-C3-O4 0°; C2-C3-O4-C5 107°; C3-O4-C5-O6 1°; O4-C5-C7-O8 -179°; C5-C7-O8-H24 -2°; hydrogen bond O8-H···O6 2.09 Å, 4.1
5: C1-C2-C3-O4 -1°; C2-C3-O4-C5 107°; C3-O4-C5-O6 1°; O4-C5-C7-O8 180°; C5-C7-O8-H24 0°; hydrogen bond O8-H···O6 2.09 Å, 4.4